Electron affinities of radicals (computed, isolated molecules, 298.15 K, ±0.5 kcal/mol)

radical: anion, electron affinity (kcal/mol)
CC[CH]C(=O)CS: CC[CH-]C(=O)CS, 48.7
CCCC(=O)[CH]S: CCCC(=O)[CH-]S, 40.8
CCCC(=O)C[S]: CCCC(=O)C[S-], 57.9
CC[CH]C(=O)C[N+](=O)[O-]: CC[CH-]C(=O)C[N+](=O)[O-], 54.9
CN(C)[CH]C(=O)CC(C)(C)C: CN(C)[CH-]C(=O)CC(C)(C)C, 29.7
CN(C)CC(=O)[CH]C(C)(C)C: CN(C)CC(=O)[CH-]C(C)(C)C, 44.6
CN(C)[CH]C(=O)CC(F)(F)F: CN(C)[CH-]C(=O)CC(F)(F)F, 35.6
CN(C)CC(=O)[CH]C(F)(F)F: CN(C)CC(=O)[CH-]C(F)(F)F, 63.4
CN(C)[CH]C(=O)CC(N)=O: CN(C)[CH-]C(=O)CC(N)=O, 38.3
CN(C)CC(=O)[CH]C(N)=O: CN(C)CC(=O)[CH-]C(N)=O, 64.4
CN(C)CC(=O)CC([NH])=O: CN(C)CC(=O)CC([NH-])=O, 72.1
CN(C)[CH]C(=O)CC1CC1: CN(C)[CH-]C(=O)CC1CC1, 28.7
CN(C)CC(=O)[CH]C1CC1: CN(C)CC(=O)[CH-]C1CC1, 38.9
CN(C)[CH]C(=O)CC=[N+]=[N-]: CN(C)[CH-]C(=O)CC=[N+]=[N-], 35.5
CN(C)CC(=O)[CH]C=[N+]=[N-]: CN(C)CC(=O)[CH-]C=[N+]=[N-], 37.5
CN(C)[CH]C(=O)CN(C)C: CN(C)[CH-]C(=O)CN(C)C, 30.4
CN(C)[CH]C(=O)CN[N+](=O)[O-]: CN(C)[CH-]C(=O)CN[N+](=O)[O-], 44.8
CN(C)CC(=O)[CH]N[N+](=O)[O-]: CN(C)CC(=O)[CH-]N[N+](=O)[O-], 57.2
CN(C)[CH]C(=O)CON=O: CN(C)[CH-]C(=O)CON=O, 35.4
CN(C)CC(=O)[CH]ON=O: CN(C)CC(=O)[CH-]ON=O, 48.3
CN(C)[CH]C(=O)CS(C)(=O)=O: CN(C)[CH-]C(=O)CS(C)(=O)=O, 40.9
CN(C)CC(=O)[CH]S(C)(=O)=O: CN(C)CC(=O)[CH-]S(C)(=O)=O, 73.3
[CH2]S(=O)(=O)CC(=O)CN(C)C: [CH2-]S(=O)(=O)CC(=O)CN(C)C, 57.4
CN(C)[CH]C(=O)C[N+](=O)[O-]: CN(C)[CH-]C(=O)C[N+](=O)[O-], 40.3